# Computed bonds broken and formed (gas phase, 298.15 K, bond dissociation enthalpies in kJ/mol, from a machine-learned potential, ±2 kJ/mol)

CC(=S)OCCCl + hydrogen ([H][H]) -> S=COCCCl + methane (C)
Broken: C-C in CC(=S)OCCCl 380, H-H in hydrogen ([H][H]) 435
Formed: C-H in S=COCCCl 403, C-H in methane (C) 438
ΔH = 815 - 841 = -26 kJ/mol

CC(=S)OCCO + methane (C) -> CC(=S)OCC(C)O + hydrogen ([H][H])
Broken: C-H in CC(=S)OCCO 386, C-H in methane (C) 438
Formed: C-C in CC(=S)OCC(C)O 350, H-H in hydrogen ([H][H]) 435
ΔH = 824 - 785 = 39 kJ/mol

CC(=S)OCN(C)C + hydrogen bromide (Br) -> CC(=S)Br + CN(C)CO
Broken: C-O in CC(=S)OCN(C)C 399, Br-H in hydrogen bromide (Br) 365
Formed: C-Br in CC(=S)Br 271, O-H in CN(C)CO 439
ΔH = 764 - 710 = 54 kJ/mol

CC(=S)OCP(C)C + chloromethane (CCl) -> COCP(C)C + CC(=S)Cl
Broken: O-C in CC(=S)OCP(C)C 366, C-Cl in chloromethane (CCl) 350
Formed: O-C in COCP(C)C 318, C-Cl in CC(=S)Cl 332
ΔH = 716 - 650 = 66 kJ/mol